Tautomers, computed (gas phase, 298.15 K, from a machine-learned potential, ±2 kJ/mol)

tautomer A: tautomer B | ΔH (A to B) (kJ/mol) | ΔG (A to B) (kJ/mol)
C[Si](C)(C)C1=C(O)OCC1N: C[Si](C)(C)C1C(=O)OCC1N | -82 | -80
C=C(O)Oc1ccc(C=O)cc1: CC(=O)Oc1ccc(C=O)cc1 | -103 | -104
OC(O)=C1CCCC(C(F)(F)F)O1: O=C(O)C1CCCC(C(F)(F)F)O1 | -95 | -92